# Reaction enthalpies from bond strengths, computed (gas phase, 298.15 K, bond dissociation enthalpies in kJ/mol, ±2 kJ/mol)

C=CN1CCC(OC)C1 + O (water) → CO (methanol) + C=CN1CCC(O)C1; broken C-O in C=CN1CCC(OC)C1 350.4, O-H in O (water) 496.4; formed C-O in CO (methanol) 384.1, O-H in C=CN1CCC(O)C1 444.6; ΔH 846.8 - 828.7 = 18.1 kJ/mol